Heats of reaction, calculated (gas phase, 298.15 K, machine-learned potential, ±3 kJ/mol):

{"reaction": "NC(O)(CC1CO1)C(=O)O + CN ⇌ CNC(=O)C(N)(O)CC1CO1 + O", "type": "condensation of the acid with methylamine", "delta_h_kj_per_mol": -44, "gibbs_energy_of_reaction_kj_per_mol": -43}
{"reaction": "NC(O)(CC1CO1)C(=O)O + ClCl ⇌ NC(O)(CC1OC1Cl)C(=O)O + Cl", "type": "chlorination of a saturated carbon", "delta_h_kj_per_mol": -122, "gibbs_energy_of_reaction_kj_per_mol": -118}
{"reaction": "NC(O)(CC1CO1)C(=O)O + ClCl ⇌ NC(O)(CC1(Cl)CO1)C(=O)O + Cl", "type": "chlorination of a saturated carbon", "delta_h_kj_per_mol": -119, "gibbs_energy_of_reaction_kj_per_mol": -115}
{"reaction": "NC(O)(CC1CO1)C(=O)O + C ⇌ CC(N)(O)C(=O)O + CC1CO1", "type": "exchange of groups with methane", "delta_h_kj_per_mol": 16, "gibbs_energy_of_reaction_kj_per_mol": 6}
{"reaction": "NC(O)(CC1CO1)C(=O)O + O ⇌ NC(O)(CC(O)CO)C(=O)O", "type": "opening of the epoxide with water", "delta_h_kj_per_mol": -84, "gibbs_energy_of_reaction_kj_per_mol": -40}
{"reaction": "NC(O)(CC1CO1)C(=O)O + CO ⇌ COC(=O)C(N)(O)CC1CO1 + O", "type": "esterification with methanol", "delta_h_kj_per_mol": -12, "gibbs_energy_of_reaction_kj_per_mol": -9}
{"reaction": "NC(O)(CC1CO1)C(=O)O ⇌ NC(=CC1CO1)C(=O)O + O", "type": "loss of water", "delta_h_kj_per_mol": 44, "gibbs_energy_of_reaction_kj_per_mol": -6}
{"reaction": "NC(O)(CC1CO1)C(=O)O ⇌ NC(O)CC1CO1 + O=C=O", "type": "loss of carbon dioxide", "delta_h_kj_per_mol": -16, "gibbs_energy_of_reaction_kj_per_mol": -64}
{"reaction": "CC(=O)OC=CC[N+](=O)[O-] + O ⇌ CC(=O)OCC(O)C[N+](=O)[O-]", "type": "addition of water to the C=C bond", "delta_h_kj_per_mol": -49, "gibbs_energy_of_reaction_kj_per_mol": 0}
{"reaction": "CC(=O)OC=CC[N+](=O)[O-] + 3 [H][H] ⇌ CC(=O)OC=CCN + 2 O", "type": "reduction of the nitro group with hydrogen", "delta_h_kj_per_mol": -435, "gibbs_energy_of_reaction_kj_per_mol": -422}
{"reaction": "CC(=O)OC=CC[N+](=O)[O-] + Cl ⇌ CC(=O)OC(Cl)CC[N+](=O)[O-]", "type": "addition of hydrogen chloride to the C=C bond", "delta_h_kj_per_mol": -68, "gibbs_energy_of_reaction_kj_per_mol": -20}
{"reaction": "CC(=O)OC=CC[N+](=O)[O-] + BrBr ⇌ CC(=O)OC(Br)C(Br)C[N+](=O)[O-]", "type": "addition of bromine to the C=C bond", "delta_h_kj_per_mol": -111, "gibbs_energy_of_reaction_kj_per_mol": -62}
{"reaction": "CC(=O)OC=CC[N+](=O)[O-] + ClCl ⇌ O=C(CCl)OC=CC[N+](=O)[O-] + Cl", "type": "chlorination of a saturated carbon", "delta_h_kj_per_mol": -91, "gibbs_energy_of_reaction_kj_per_mol": -88}
{"reaction": "CC(=O)OC=CC[N+](=O)[O-] + Br ⇌ CC(=O)OCC(Br)C[N+](=O)[O-]", "type": "addition of hydrogen bromide to the C=C bond", "delta_h_kj_per_mol": -70, "gibbs_energy_of_reaction_kj_per_mol": -22}
{"reaction": "CC(=O)OC=CC[N+](=O)[O-] + ClCl ⇌ CC(=O)OC=CC(Cl)[N+](=O)[O-] + Cl", "type": "chlorination of a saturated carbon", "delta_h_kj_per_mol": -102, "gibbs_energy_of_reaction_kj_per_mol": -99}
{"reaction": "CC(=O)OC=CC[N+](=O)[O-] + C ⇌ CC=COC(C)=O + C[N+](=O)[O-]", "type": "exchange of groups with methane", "delta_h_kj_per_mol": 10, "gibbs_energy_of_reaction_kj_per_mol": -3}
{"reaction": "C(=CCc1ccco1)=Cc1ccccc1 + BrBr ⇌ BrC(=CCc1ccco1)C(Br)c1ccccc1", "type": "addition of bromine to the C=C bond", "delta_h_kj_per_mol": -147, "gibbs_energy_of_reaction_kj_per_mol": -96}
{"reaction": "C(=CCc1ccco1)=Cc1ccccc1 + O[N+](=O)[O-] ⇌ O=[N+]([O-])c1ccc(C=C=CCc2ccco2)cc1 + O", "type": "nitration of the aromatic ring with nitric acid", "delta_h_kj_per_mol": -129, "gibbs_energy_of_reaction_kj_per_mol": -123}
{"reaction": "C(=CCc1ccco1)=Cc1ccccc1 + [H][H] ⇌ C(=Cc1ccccc1)CCc1ccco1", "type": "hydrogenation of the C=C bond", "delta_h_kj_per_mol": -165, "gibbs_energy_of_reaction_kj_per_mol": -128}
{"reaction": "C(=CCc1ccco1)=Cc1ccccc1 + O ⇌ OC(=Cc1ccccc1)CCc1ccco1", "type": "addition of water to the C=C bond", "delta_h_kj_per_mol": -113, "gibbs_energy_of_reaction_kj_per_mol": -63}
{"reaction": "C(=CCc1ccco1)=Cc1ccccc1 + BrBr ⇌ BrC(=Cc1ccccc1)C(Br)Cc1ccco1", "type": "addition of bromine to the C=C bond", "delta_h_kj_per_mol": -161, "gibbs_energy_of_reaction_kj_per_mol": -110}
{"reaction": "C(=CCc1ccco1)=Cc1ccccc1 + ClCl ⇌ Clc1ccc(CC=C=Cc2ccccc2)o1 + Cl", "type": "chlorination of the aromatic ring", "delta_h_kj_per_mol": -110, "gibbs_energy_of_reaction_kj_per_mol": -108}
{"reaction": "C(=CCc1ccco1)=Cc1ccccc1 + C=CC=C ⇌ C1=CCC(c2ccccc2)C(=CCc2ccco2)C1", "type": "Diels-Alder reaction with 1,3-butadiene", "delta_h_kj_per_mol": -198, "gibbs_energy_of_reaction_kj_per_mol": -135}
{"reaction": "C(=CCc1ccco1)=Cc1ccccc1 + ClCl ⇌ ClC(C=C=Cc1ccccc1)c1ccco1 + Cl", "type": "chlorination of a saturated carbon", "delta_h_kj_per_mol": -115, "gibbs_energy_of_reaction_kj_per_mol": -113}
{"reaction": "NCN=CC=Cc1ccccc1 + ClCl ⇌ NCN=CC=Cc1cccc(Cl)c1 + Cl", "type": "chlorination of the aromatic ring", "delta_h_kj_per_mol": -122, "gibbs_energy_of_reaction_kj_per_mol": -120}
{"reaction": "NCN=CC=Cc1ccccc1 + Br ⇌ NCN=CCC(Br)c1ccccc1", "type": "addition of hydrogen bromide to the C=C bond", "delta_h_kj_per_mol": -40, "gibbs_energy_of_reaction_kj_per_mol": 6}
{"reaction": "NCN=CC=Cc1ccccc1 + Cl ⇌ NCN=CCC(Cl)c1ccccc1", "type": "addition of hydrogen chloride to the C=C bond", "delta_h_kj_per_mol": -34, "gibbs_energy_of_reaction_kj_per_mol": 12}
{"reaction": "NCN=CC=Cc1ccccc1 + [H][H] ⇌ NCNCC=Cc1ccccc1", "type": "hydrogenation of the C=N bond", "delta_h_kj_per_mol": -66, "gibbs_energy_of_reaction_kj_per_mol": -30}
{"reaction": "NCN=CC=Cc1ccccc1 + O[N+](=O)[O-] ⇌ NCN=CC=Cc1ccccc1[N+](=O)[O-] + O", "type": "nitration of the aromatic ring with nitric acid", "delta_h_kj_per_mol": -111, "gibbs_energy_of_reaction_kj_per_mol": -103}
{"reaction": "NCN=CC=Cc1ccccc1 + [H][H] ⇌ NCN=CCCc1ccccc1", "type": "hydrogenation of the C=C bond", "delta_h_kj_per_mol": -94, "gibbs_energy_of_reaction_kj_per_mol": -56}
{"reaction": "NCN=CC=Cc1ccccc1 + Cl ⇌ NCN=CC(Cl)Cc1ccccc1", "type": "addition of hydrogen chloride to the C=C bond", "delta_h_kj_per_mol": -32, "gibbs_energy_of_reaction_kj_per_mol": 13}
{"reaction": "NCN=CC=Cc1ccccc1 + O ⇌ NCN=CC(O)Cc1ccccc1", "type": "addition of water to the C=C bond", "delta_h_kj_per_mol": -30, "gibbs_energy_of_reaction_kj_per_mol": 22}
{"reaction": "CCC(N)C(=O)NCOC(C)=O + O ⇌ CC(=O)OCN + CCC(N)C(=O)O", "type": "hydrolysis of the C(=O)-N bond", "delta_h_kj_per_mol": 26, "gibbs_energy_of_reaction_kj_per_mol": 16}
{"reaction": "CCC(N)C(=O)NCOC(C)=O + C ⇌ CC(=O)OCNC(=O)CN + CCC", "type": "exchange of groups with methane", "delta_h_kj_per_mol": 23, "gibbs_energy_of_reaction_kj_per_mol": 14}
{"reaction": "CCC(N)C(=O)NCOC(C)=O + ClCl ⇌ CC(=O)OCNC(=O)C(N)CCCl + Cl", "type": "chlorination of a saturated carbon", "delta_h_kj_per_mol": -112, "gibbs_energy_of_reaction_kj_per_mol": -108}
{"reaction": "CCC(N)C(=O)NCOC(C)=O + ClCl ⇌ CC(=O)OCNC(=O)C(N)C(C)Cl + Cl", "type": "chlorination of a saturated carbon", "delta_h_kj_per_mol": -126, "gibbs_energy_of_reaction_kj_per_mol": -122}
{"reaction": "CCC(N)C(=O)NCOC(C)=O + C ⇌ CC + CCC(N)C(=O)NCOC=O", "type": "exchange of groups with methane", "delta_h_kj_per_mol": 48, "gibbs_energy_of_reaction_kj_per_mol": 47}
{"reaction": "CCC(N)C(=O)NCOC(C)=O + O ⇌ CC(=O)O + CCC(N)C(=O)NCO", "type": "hydrolysis of the C(=O)-O bond", "delta_h_kj_per_mol": 10, "gibbs_energy_of_reaction_kj_per_mol": 4}
{"reaction": "COC1CCCCS1 + ClCl ⇌ COC1(Cl)CCCCS1 + Cl", "type": "chlorination of a saturated carbon", "delta_h_kj_per_mol": -141, "gibbs_energy_of_reaction_kj_per_mol": -136}
{"reaction": "COC1CCCCS1 + OO ⇌ COC1CCCCS1=O + O", "type": "oxidation of the sulfur atom with hydrogen peroxide", "delta_h_kj_per_mol": -219, "gibbs_energy_of_reaction_kj_per_mol": -213}
{"reaction": "COC1CCCCS1 + ClCl ⇌ COC1SCCCC1Cl + Cl", "type": "chlorination of a saturated carbon", "delta_h_kj_per_mol": -137, "gibbs_energy_of_reaction_kj_per_mol": -134}
{"reaction": "COOCCC(C)=O + C ⇌ CCC(C)=O + COOC", "type": "exchange of groups with methane", "delta_h_kj_per_mol": 23, "gibbs_energy_of_reaction_kj_per_mol": 11}
{"reaction": "COOCCC(C)=O + CN ⇌ CN=C(C)CCOOC + O", "type": "imine formation with methylamine", "delta_h_kj_per_mol": 4, "gibbs_energy_of_reaction_kj_per_mol": 6}
{"reaction": "COOCCC(C)=O + ClCl ⇌ COOCCC(=O)CCl + Cl", "type": "chlorination of a saturated carbon", "delta_h_kj_per_mol": -107, "gibbs_energy_of_reaction_kj_per_mol": -104}
{"reaction": "COOCCC(C)=O + ClCl ⇌ COOC(Cl)CC(C)=O + Cl", "type": "chlorination of a saturated carbon", "delta_h_kj_per_mol": -134, "gibbs_energy_of_reaction_kj_per_mol": -134}
{"reaction": "COOCCC(C)=O + CO ⇌ COOCCC(C)(O)OC", "type": "addition of methanol to the carbonyl group", "delta_h_kj_per_mol": -41, "gibbs_energy_of_reaction_kj_per_mol": 15}
{"reaction": "COOCCC(C)=O + [H][H] ⇌ COOCCC(C)O", "type": "hydrogenation of the C=O bond", "delta_h_kj_per_mol": -59, "gibbs_energy_of_reaction_kj_per_mol": -23}
{"reaction": "COOCCC(C)=O + C ⇌ CC(C)=O + CCOOC", "type": "exchange of groups with methane", "delta_h_kj_per_mol": 12, "gibbs_energy_of_reaction_kj_per_mol": -2}
{"reaction": "COOCCC(C)=O + NO ⇌ COOCCC(C)=NO + O", "type": "oxime formation", "delta_h_kj_per_mol": -44, "gibbs_energy_of_reaction_kj_per_mol": -39}
{"reaction": "NCCOC(=O)C(O)C(=O)O + O ⇌ NCCO + O=C(O)C(O)C(=O)O", "type": "hydrolysis of the C(=O)-O bond", "delta_h_kj_per_mol": 11, "gibbs_energy_of_reaction_kj_per_mol": 6}
{"reaction": "NCCOC(=O)C(O)C(=O)O ⇌ NCCOC(=O)C(=O)C(=O)O + [H][H]", "type": "loss of hydrogen from the alcohol", "delta_h_kj_per_mol": 123, "gibbs_energy_of_reaction_kj_per_mol": 83}
{"reaction": "NCCOC(=O)C(O)C(=O)O + ClCl ⇌ NCC(Cl)OC(=O)C(O)C(=O)O + Cl", "type": "chlorination of a saturated carbon", "delta_h_kj_per_mol": -113, "gibbs_energy_of_reaction_kj_per_mol": -115}
{"reaction": "NCCOC(=O)C(O)C(=O)O ⇌ NCCOC(=O)CO + O=C=O", "type": "loss of carbon dioxide", "delta_h_kj_per_mol": -30, "gibbs_energy_of_reaction_kj_per_mol": -80}
{"reaction": "NCCOC(=O)C(O)C(=O)O + C ⇌ CC(=O)OCCN + O=C(O)CO", "type": "exchange of groups with methane", "delta_h_kj_per_mol": 10, "gibbs_energy_of_reaction_kj_per_mol": -8}
{"reaction": "NCCOC(=O)C(O)C(=O)O + CN ⇌ CNC(=O)C(O)C(=O)OCCN + O", "type": "condensation of the acid with methylamine", "delta_h_kj_per_mol": -44, "gibbs_energy_of_reaction_kj_per_mol": -42}
{"reaction": "NCCOC(=O)C(O)C(=O)O + ClCl ⇌ NC(Cl)COC(=O)C(O)C(=O)O + Cl", "type": "chlorination of a saturated carbon", "delta_h_kj_per_mol": -133, "gibbs_energy_of_reaction_kj_per_mol": -130}
{"reaction": "NCCOC(=O)C(O)C(=O)O + CO ⇌ COC(=O)C(O)C(=O)OCCN + O", "type": "esterification with methanol", "delta_h_kj_per_mol": -10, "gibbs_energy_of_reaction_kj_per_mol": -7}